Computed geometry (isolated molecules, Å, at the energy minimum)

33
C12H14N2O4Si
O 0.76 -0.20 -2.62
C 1.81 0.07 -1.80
O -5.12 -0.18 1.21
H 0.14 -1.37 -4.14
H -3.70 -2.05 0.79
H 2.59 1.87 -1.07
H 1.87 -1.53 -3.75
C 0.83 2.78 1.47
H 2.23 -0.05 2.64
C -1.55 -2.08 0.58
H 1.75 3.37 1.47
C -0.39 -1.31 0.58
H 2.76 -0.73 1.09
C -0.43 0.08 0.79
C 0.58 -2.59 -2.49
C 0.87 -1.42 -3.34
O -4.13 1.74 1.40
N 0.32 -3.51 -1.84
N -4.12 0.53 1.22
H 0.49 2.71 2.50
C -2.78 -1.49 0.79
O 2.74 -0.69 -1.69
H -1.79 1.73 1.16
C 2.51 0.19 1.61
Si 1.14 1.09 0.74
H -1.48 -3.15 0.39
H 0.08 3.34 0.90
C -1.68 0.67 1.00
C -2.82 -0.12 0.99
C 1.63 1.35 -1.07
H 3.41 0.81 1.64
H 0.56 -1.80 0.42
H 0.89 1.97 -1.57

Structure: C[Si](C)(CC(=O)OCC#N)c1cccc([N+](=O)[O-])c1

43
C16H20N2O4Si
C -2.65 -0.15 0.97
C 1.95 1.48 0.04
H -3.97 3.16 -0.36
C -4.39 1.52 0.95
O -1.03 -1.95 0.96
H 0.05 1.02 -0.17
H 3.70 -2.08 -2.41
H -5.35 1.90 1.29
O 3.36 0.74 -1.72
C 0.54 -1.21 -2.12
C 2.76 0.29 -0.48
H -4.52 -2.33 3.49
C -3.90 0.29 1.44
N -2.83 -2.14 2.32
O 0.68 1.62 -0.59
C 3.26 -2.50 -1.50
H 1.84 1.44 1.12
Si 1.92 -1.36 -0.88
C 3.22 2.16 -1.83
H 2.45 2.39 -2.56
H 4.17 2.57 -2.17
H 1.03 -3.14 0.57
H 4.06 -2.62 -0.77
N -1.90 0.55 0.08
C 0.15 -1.39 1.35
H 0.87 -0.60 -2.96
H -1.76 2.23 -1.05
H 2.86 -3.48 -1.74
H -5.56 -0.20 2.77
H 2.25 3.57 -0.46
O 0.19 -0.43 2.08
H 3.68 2.74 0.20
C 1.30 -2.11 0.75
C 2.81 2.64 -0.45
C -2.19 -1.41 1.47
H 3.56 0.10 0.24
H 2.13 -2.07 1.46
H 0.28 -2.20 -2.50
C -2.39 1.69 -0.36
C -3.64 2.22 0.04
C -4.60 -0.51 2.38
C -4.03 -1.69 2.78
H -0.35 -0.75 -1.69

Structure: C[Si](C)(CC(=O)Oc1nccc2cccnc12)[C@H]1OCC[C@H]1O